# Computed electron affinities of radicals (gas phase, 298.15 K, from a machine-learned potential, ±1.8 kJ/mol)

radical: anion, electron affinity (kJ/mol)
C=CCNCC[NH]: C=CCNCC[NH-], 97.9
C=CC[N]CCN: C=CC[N-]CCN, 110.4
CC(C)(C)CCC[S]: CC(C)(C)CCC[S-], 197.8